**Bond lengths and angles, computed (gas phase, atoms numbered as in the SMILES, hydrogens last)**

CC(=O)Cc1ccc(-c2cccs2)cc1

bond: length (Å)
C1-C2: 1.506
C2=O3: 1.211
C2-C4: 1.520
C4-C5: 1.509
C5:C6: 1.392
C6:C7: 1.390
C7:C8: 1.396
C8-C9: 1.465
C9:C10: 1.372
C10:C11: 1.419
C11:C12: 1.366
C12:S13: 1.711
C8:C14: 1.400
C14:C15: 1.386
C15:C5: 1.396
S13:C9: 1.724

angle: value (degrees)
C1-C2-O3: 122.4
C1-C2-C4: 116.5
O3-C2-C4: 121.1
C2-C4-C5: 109.7
C4-C5-C6: 121.5
C4-C5-C15: 120.0
C6-C5-C15: 118.5
C5-C6-C7: 120.9
C6-C7-C8: 120.7
C7-C8-C9: 121.5
C7-C8-C14: 118.3
C9-C8-C14: 120.2
C8-C9-C10: 128.2
C8-C9-S13: 121.3

C#CCC(=O)ON=C

bond: length (Å)
C1#C2: 1.203
C2-C3: 1.456
C3-C4: 1.515
C4=O5: 1.191
C4-O6: 1.374
O6-N7: 1.410
N7=C8: 1.271

angle: value (degrees)
C1-C2-C3: 178.6
C2-C3-C4: 111.9
C3-C4-O5: 126.1
C3-C4-O6: 116.5
O5-C4-O6: 117.4
C4-O6-N7: 114.1
O6-N7-C8: 109.1